Conformers, computed (isolated molecules, atoms numbered as in the SMILES, hydrogens last, ±0.1 kcal/mol)

COC(=O)CS(=O)(=O)NCS(C)(=O)=O:

conformer: shape | energy above the lowest (kcal/mol)
1: C1-O2-C3-O4 -2°; O2-C3-C5-S6 159°; C3-C5-S6-O7 -61°; C5-S6-N9-C10 83°; S6-N9-C10-S11 -95°; hydrogen bond N9-H···O4 2.30 Å | 0.00
2: C1-O2-C3-O4 1°; O2-C3-C5-S6 123°; C3-C5-S6-O7 -47°; C5-S6-N9-C10 -98°; S6-N9-C10-S11 -108° | 1.15
3: C1-O2-C3-O4 0°; O2-C3-C5-S6 150°; C3-C5-S6-O7 -51°; C5-S6-N9-C10 -103°; S6-N9-C10-S11 -105° | 1.19
4: C1-O2-C3-O4 -1°; O2-C3-C5-S6 -121°; C3-C5-S6-O7 -175°; C5-S6-N9-C10 -69°; S6-N9-C10-S11 -142° | 1.27
5: C1-O2-C3-O4 1°; O2-C3-C5-S6 123°; C3-C5-S6-O7 -45°; C5-S6-N9-C10 -105°; S6-N9-C10-S11 165° | 1.89

COC(=O)CS(=O)(=O)NCc1ccccc1:

1: C1-O2-C3-O4 0°; O2-C3-C5-S6 137°; C3-C5-S6-O7 -53°; C5-S6-N9-C10 80°; S6-N9-C10-C11 -65°; hydrogen bond N9-H···O4 2.24 Å | 0.00
2: C1-O2-C3-O4 1°; O2-C3-C5-S6 130°; C3-C5-S6-O7 177°; C5-S6-N9-C10 81°; S6-N9-C10-C11 -65°; hydrogen bond N9-H···O4 2.26 Å | 0.02
3: C1-O2-C3-O4 2°; O2-C3-C5-S6 117°; C3-C5-S6-O7 -52°; C5-S6-N9-C10 64°; S6-N9-C10-C11 166° | 1.57
4: C1-O2-C3-O4 2°; O2-C3-C5-S6 112°; C3-C5-S6-O7 -177°; C5-S6-N9-C10 -98°; S6-N9-C10-C11 -106° | 2.98
5: C1-O2-C3-O4 3°; O2-C3-C5-S6 61°; C3-C5-S6-O7 44°; C5-S6-N9-C10 -63°; S6-N9-C10-C11 -170° | 3.25

COCNS(=O)(=O)CCN:

1: C1-O2-C3-N4 180°; O2-C3-N4-S5 77°; C3-N4-S5-O6 172°; N4-S5-C8-C9 178°; S5-C8-C9-N10 -74° | 0.00
2: C1-O2-C3-N4 -180°; O2-C3-N4-S5 -77°; C3-N4-S5-O6 -43°; N4-S5-C8-C9 177°; S5-C8-C9-N10 -74° | 0.02
3: C1-O2-C3-N4 -180°; O2-C3-N4-S5 79°; C3-N4-S5-O6 177°; N4-S5-C8-C9 -64°; S5-C8-C9-N10 178° | 0.34
4: C1-O2-C3-N4 180°; O2-C3-N4-S5 -77°; C3-N4-S5-O6 -172°; N4-S5-C8-C9 177°; S5-C8-C9-N10 179° | 0.72
5: C1-O2-C3-N4 -180°; O2-C3-N4-S5 -77°; C3-N4-S5-O6 -42°; N4-S5-C8-C9 180°; S5-C8-C9-N10 180° | 0.85

COCNS(=O)(=O)COC(C)=O:

1: C1-O2-C3-N4 -176°; O2-C3-N4-S5 69°; C3-N4-S5-O6 167°; N4-S5-C8-O9 -104°; S5-C8-O9-C10 69°; hydrogen bond N4-H···O12 2.17 Å | 0.00
2: C1-O2-C3-N4 -176°; O2-C3-N4-S5 87°; C3-N4-S5-O6 150°; N4-S5-C8-O9 52°; S5-C8-O9-C10 -93° | 1.52
3: C1-O2-C3-N4 -69°; O2-C3-N4-S5 127°; C3-N4-S5-O6 -36°; N4-S5-C8-O9 100°; S5-C8-O9-C10 -70°; hydrogen bond N4-H···O12 2.26 Å | 1.72
4: C1-O2-C3-N4 177°; O2-C3-N4-S5 -71°; C3-N4-S5-O6 -174°; N4-S5-C8-O9 160°; S5-C8-O9-C10 -96° | 2.75
5: C1-O2-C3-N4 -72°; O2-C3-N4-S5 -178°; C3-N4-S5-O6 155°; N4-S5-C8-O9 -58°; S5-C8-O9-C10 101° | 3.26

COCNS(=O)(=O)C[N+](=O)[O-]:

1: C1-O2-C3-N4 78°; O2-C3-N4-S5 73°; C3-N4-S5-O6 175°; N4-S5-C8-N9 -73°; S5-C8-N9-O10 54° | 0.00
2: C1-O2-C3-N4 -179°; O2-C3-N4-S5 70°; C3-N4-S5-O6 170°; N4-S5-C8-N9 -72°; S5-C8-N9-O10 49° | 0.51
3: C1-O2-C3-N4 72°; O2-C3-N4-S5 -113°; C3-N4-S5-O6 155°; N4-S5-C8-N9 70°; S5-C8-N9-O10 113° | 2.13
4: C1-O2-C3-N4 70°; O2-C3-N4-S5 -125°; C3-N4-S5-O6 173°; N4-S5-C8-N9 -67°; S5-C8-N9-O10 66° | 2.49
5: C1-O2-C3-N4 -75°; O2-C3-N4-S5 162°; C3-N4-S5-O6 144°; N4-S5-C8-N9 76°; S5-C8-N9-O10 -63° | 4.23

COCS(=O)(=O)NCC(F)(F)F:

1: C1-O2-C3-S4 89°; O2-C3-S4-O5 -58°; C3-S4-N7-C8 -76°; S4-N7-C8-C9 -139°; N7-C8-C9-F10 63° | 0.00
2: C1-O2-C3-S4 -89°; O2-C3-S4-O5 -169°; C3-S4-N7-C8 -68°; S4-N7-C8-C9 -152°; N7-C8-C9-F10 -57° | 0.12
3: C1-O2-C3-S4 84°; O2-C3-S4-O5 67°; C3-S4-N7-C8 103°; S4-N7-C8-C9 -116°; N7-C8-C9-F10 61° | 1.30
4: C1-O2-C3-S4 82°; O2-C3-S4-O5 62°; C3-S4-N7-C8 -101°; S4-N7-C8-C9 119°; N7-C8-C9-F10 -61° | 1.33
5: C1-O2-C3-S4 -161°; O2-C3-S4-O5 -54°; C3-S4-N7-C8 -92°; S4-N7-C8-C9 140°; N7-C8-C9-F10 58° | 1.59